A distorted molecule: calculated positions (Å), relaxed positions (Å), forces (eV/Å, ±0.009) and work on the way back, half of force times distance (eV); atoms in the order of the SMILES, hydrogens last

## COC(=O)OC[SiH3]

atom  x (Å)   y (Å)   z (Å)   x0 (Å)  y0 (Å)  z0 (Å)  Fx (eV/Å)  Fy (eV/Å)  Fz (eV/Å)  work (eV)
C1    -2.195  0.567   -2.326  -1.977  0.867   -2.341  13.784     31.071     1.125      6.155
O2    -0.685  0.702   -1.420  -0.710  0.771   -1.681  -2.825     11.713     -21.848    3.291
C3    -0.868  0.171   -0.497  -0.760  0.122   -0.521  0.886      -12.943    15.186     0.183
O4    -1.716  -0.624  -0.135  -1.742  -0.357  -0.019  -0.187     1.155      1.246      0.229
O5    0.565   0.134   -0.116  0.473   0.097   -0.009  -2.015     -1.248     4.064      0.333
C6    0.528   -0.496  1.155   0.570   -0.575  1.262   3.671      -2.977     1.180      0.258
Si7   2.389   -0.529  1.806   2.369   -0.489  1.810   -2.162     0.281      0.534      0.028
H8    -2.694  1.382   -1.768  -2.688  1.401   -1.717  -0.348     -1.409     -0.001     -0.014
H9    -2.509  -0.153  -2.379  -2.364  -0.124  -2.560  -9.668     -24.247    -2.218     -0.852
H10   -1.729  1.514   -3.258  -1.782  1.414   -3.256  -1.499     -4.066     2.016      0.245
H11   -0.081  -0.101  1.912   -0.093  -0.092  1.981   -1.062     1.357      0.636      0.034
H12   0.212   -1.601  1.192   0.228   -1.605  1.157   0.302      1.376      -0.884     0.015
H13   2.807   0.837   2.028   2.783   0.916   1.956   0.249      0.540      0.215      0.011
H14   3.166   -1.037  0.740   3.228   -1.166  0.823   0.829      -0.710     -0.763     0.040
H15   2.480   -1.290  3.099   2.467   -1.177  3.111   0.043      0.106      -0.487     0.003

Sum of the work: 9.958 eV. Energy above the relaxed shape: 9.007 eV